# Deprotonation enthalpies (calculated, isolated molecules, 298.15 K, ±0.4 kcal/mol)

## [C-]#[N+]CC(=O)O

ion formed: atom | deprotonation enthalpy (kcal/mol)
[C-]#[N+]CC(=O)[O-]: O | 329.5
[C-]#[N+][CH-]C(=O)O: C | 344.0

## [C-]#[N+]CC(=O)OC

[C-]#[N+][CH-]C(=O)OC: C | 347.2

## [C-]#[N+]CCCO

[C-]#[N+]CCC[O-]: O | 364.6

## [C-]#[N+]CCN

[C-]#[N+]CC[NH-]: N | 383.1

## [C-]#[N+]CNC(C)=O

[C-]#[N+]C[N-]C(C)=O: N | 344.3
[C-]#[N+]CNC([CH2-])=O: C | 364.7